**Conformers, calculated (gas phase, atoms numbered as in the SMILES, hydrogens last, machine-learned potential, ±0.1 kcal/mol)**

**CC[C@]1(OC)C[C@H](B(O)O)CC[C@@H]1C(F)(F)F**

conformer,shape,relative energy (kcal/mol)
1,C1-C2-C3-O4 -49°; C2-C3-O4-C5 -63°; C6-C7-B8-O9 35°; C7-B8-O9-H29 178°; C7-B8-O10-H30 -178°; C2 on C3 equatorial; O4 on C3 axial; B8 on C7 equatorial; C14 on C13 axial,0.00
2,C1-C2-C3-O4 -49°; C2-C3-O4-C5 -63°; C6-C7-B8-O9 -132°; C7-B8-O9-H29 -179°; C7-B8-O10-H30 179°; C2 on C3 equatorial; O4 on C3 axial; B8 on C7 equatorial; C14 on C13 axial,0.02
3,C1-C2-C3-O4 -49°; C2-C3-O4-C5 -63°; C6-C7-B8-O9 -157°; C7-B8-O9-H29 3°; C7-B8-O10-H30 -4°; C2 on C3 equatorial; O4 on C3 axial; B8 on C7 equatorial; C14 on C13 axial,0.09

**CC[C@]1(OC)C[C@@H](B(O)O)CC[C@H]1C(F)(F)F**

conformer,shape,relative energy (kcal/mol)
1,C1-C2-C3-O4 59°; C2-C3-O4-C5 49°; C6-C7-B8-O9 -178°; C7-B8-O9-H29 -179°; C7-B8-O10-H30 1°; C2 on C3 axial; O4 on C3 equatorial; B8 on C7 equatorial; C14 on C13 axial,0.00
2,C1-C2-C3-O4 59°; C2-C3-O4-C5 49°; C6-C7-B8-O9 -67°; C7-B8-O9-H29 178°; C7-B8-O10-H30 -178°; C2 on C3 axial; O4 on C3 equatorial; B8 on C7 equatorial; C14 on C13 axial,3.07
3,C1-C2-C3-O4 59°; C2-C3-O4-C5 49°; C6-C7-B8-O9 -10°; C7-B8-O9-H29 -180°; C7-B8-O10-H30 179°; C2 on C3 axial; O4 on C3 equatorial; B8 on C7 equatorial; C14 on C13 axial,3.22
4,C1-C2-C3-O4 -52°; C2-C3-O4-C5 -62°; C6-C7-B8-O9 -23°; C7-B8-O9-H29 -179°; C7-B8-O10-H30 178°; C2 on C3 axial; O4 on C3 equatorial; B8 on C7 equatorial; C14 on C13 axial,3.74
5,C1-C2-C3-O4 -89°; C2-C3-O4-C5 50°; C6-C7-B8-O9 -42°; C7-B8-O9-H29 4°; C7-B8-O10-H30 -3°; C2 on C3 axial; O4 on C3 equatorial; B8 on C7 equatorial; C14 on C13 axial,4.96

**CC[C@]1(OC)C[C@@H](B(O)O)CC[C@@H]1C(F)(F)F**

conformer,shape,relative energy (kcal/mol)
1,C1-C2-C3-O4 88°; C2-C3-O4-C5 -51°; C6-C7-B8-O9 123°; C7-B8-O9-H29 0°; C7-B8-O10-H30 -180°; C2 on C3 axial; O4 on C3 equatorial; B8 on C7 equatorial; C14 on C13 equatorial,0.00
2,C1-C2-C3-O4 69°; C2-C3-O4-C5 -174°; C6-C7-B8-O9 -51°; C7-B8-O9-H29 -179°; C7-B8-O10-H30 179°; C2 on C3 axial; O4 on C3 equatorial; B8 on C7 equatorial; C14 on C13 equatorial,0.97
3,C1-C2-C3-O4 70°; C2-C3-O4-C5 -173°; C6-C7-B8-O9 -67°; C7-B8-O9-H29 178°; C7-B8-O10-H30 -179°; C2 on C3 axial; O4 on C3 equatorial; B8 on C7 equatorial; C14 on C13 equatorial,1.00
4,C1-C2-C3-O4 69°; C2-C3-O4-C5 -176°; C6-C7-B8-O9 -93°; C7-B8-O9-H29 176°; C7-B8-O10-H30 -178°; C2 on C3 axial; O4 on C3 equatorial; B8 on C7 equatorial; C14 on C13 equatorial,1.04
5,C1-C2-C3-O4 70°; C2-C3-O4-C5 27°; C6-C7-B8-O9 -130°; C7-B8-O9-H29 -178°; C7-B8-O10-H30 179°; C2 on C3 axial; O4 on C3 equatorial; B8 on C7 equatorial; C14 on C13 equatorial,3.54

**CC[C@]1(OC)CCCC[C@H]2CCC[C@@H]3CCCC[C@]231**

conformer,shape,relative energy (kcal/mol)
1,C1-C2-C3-O4 -29°; C2-C3-O4-C5 -69°; C9 on C10 equatorial; C15 on C14 axial; C18 on C19 equatorial; C3 on C19 axial; C13 on C14 equatorial; C3 on C19 equatorial; C10 on C19 axial,0.00
2,C1-C2-C3-O4 88°; C2-C3-O4-C5 -49°; C9 on C10 equatorial; C15 on C14 axial; C18 on C19 equatorial; C3 on C19 axial; C13 on C14 equatorial; C3 on C19 equatorial; C10 on C19 axial,0.61
3,C1-C2-C3-O4 -27°; C2-C3-O4-C5 -66°; C9 on C10 axial; C15 on C14 equatorial; C18 on C19 axial; C3 on C19 equatorial; C13 on C14 axial; C3 on C19 axial; C10 on C19 equatorial,5.73

**CC[C@]1(OC)CCCC[C@H]2CCC[C@@H]3CCCC[C@@]231**

conformer,shape,relative energy (kcal/mol)
1,C1-C2-C3-O4 93°; C2-C3-O4-C5 -50°,0.00
2,C1-C2-C3-O4 -16°; C2-C3-O4-C5 -76°,1.18
3,C1-C2-C3-O4 177°; C2-C3-O4-C5 -53°,3.32
4,C1-C2-C3-O4 66°; C2-C3-O4-C5 -122°,4.06

**CC[C@]1(OC)CCc2csnc2C1**

conformer,shape,relative energy (kcal/mol)
1,C1-C2-C3-O4 47°; C2-C3-O4-C5 65°,0.00
2,C1-C2-C3-O4 -55°; C2-C3-O4-C5 -59°,0.12
3,C1-C2-C3-O4 169°; C2-C3-O4-C5 73°,0.90
4,C1-C2-C3-O4 -48°; C2-C3-O4-C5 -61°,1.21
5,C1-C2-C3-O4 -91°; C2-C3-O4-C5 56°,2.38